Enthalpies of isomers, calculated (gas phase, 298.15 K)

C4H7BO2S (±1.5 kJ/mol):

isomer: ΔH relative to the lowest isomer listed (kJ/mol)
CSC1=C[C@H]1B(O)O: 89.7
CS[C@H]1C=C1B(O)O: 82.9
CSC=C=CB(O)O: 7.9
CSCC#CB(O)O: 0.0

C10H9NO5 (±3 kJ/mol):

O=C(COc1ccccc1)C(=O)C[N+](=O)[O-]: 171.7
O=C(CCC(=O)[N+](=O)[O-])Oc1ccccc1: 66.7
CC(=O)Oc1cccc(C(=O)C[N+](=O)[O-])c1: 58.4
O=C(O)C/C(O)=C/c1ccc([N+](=O)[O-])cc1: 30.3
O=C(O)CCC(=O)c1ccc([N+](=O)[O-])cc1: 0.0

C5H6F3NO4S (±3 kJ/mol):

O=[N+]([O-])[C@]1(OC(F)(F)F)CSC[C@H]1O: 221.5
CS(=O)(=O)/C=N/OC(=O)CC(F)(F)F: 149.2
CS(=O)(=O)/C=N\C(=O)COC(F)(F)F: 67.6
CS(=O)(=O)[C@H]1NC(=O)[C@@H]1OC(F)(F)F: 31.6
CS(=O)(=O)C[C@](O)(C#N)OC(F)(F)F: 20.1
CS(=O)(=O)CC(=O)/N=C/OC(F)(F)F: 6.0
CS(=O)(=O)[C@H]1C(=O)N[C@@H]1OC(F)(F)F: 0.0

C7H12O (±1.5 kJ/mol):

CC#CCOCCC: 135.3
C=CCOCC1CC1: 130.8
C#CC[C@H](CC)CO: 105.5
C#C[C@H](CO)CCC: 105.4
C[C@H](CC=O)C1CC1: 32.6
C=CC[C@H](C)CC=O: 9.2
C=C(C)CCCC=O: 0.8
C=C(C)[C@H](C)CC=O: 0.0

C6H8ClNO2 (±0.8 kJ/mol):

CC(=O)/C=N\C(=O)CCCl: 7.3
CC(=O)/C=N/C(=O)CCCl: 0.0

C7H12O5 (±2 kJ/mol):

COC(CC(=O)O)(OC)[C@H]1CO1: 226.9
COC(=O)C(CC=O)(OC)OC: 193.4
CC(=O)OC[C@H](O)[C@H](O)[C@@H]1CO1: 175.9
CO[C@](O)(C[C@@H]1CO1)OC(C)=O: 162.8
COCCOC(=O)COC(C)=O: 97.2
CC[C@H](O)C(=O)OCC(=O)OC: 48.6
CC(=O)OCC(=O)OCCCO: 40.9
O=C(O)C[C@H](O)CC(=O)CCO: 28.5
CC(=O)OC[C@H](CO)OC(C)=O: 25.9
CC(=O)OCC(O)COC(C)=O: 24.4
CC(=O)O[C@H](CCCO)C(=O)O: 8.7
CC(=O)OC[C@H](CO)CC(=O)O: 0.0

C12H24N2O5S2 (±1.3 kJ/mol):

NS(=O)(=O)[C@@H]1CC[C@H](S(=O)(=O)CN[C@H]2CCCCO2)CC1: 21.8
NS(=O)(=O)[C@@H]1CC[C@@H](S(=O)(=O)CN[C@H]2CCCCO2)CC1: 0.0

C11H5NO (±2 kJ/mol):

C#Cc1ccc2cc(C#N)oc2c1: 11.6
C#Cc1cc2ccc(C#N)cc2o1: 0.0